Calculated acidities (isolated molecules, 298.15 K, machine-learned potential, ±0.5 kcal/mol)

Sc1nc(Br)co1:

| ion formed | atom | deprotonation enthalpy (kcal/mol) |
| --- | --- | --- |
| [S-]c1nc(Br)co1 | S | 324.0 |

C#Cc1csc(Br)n1:

| ion formed | atom | deprotonation enthalpy (kcal/mol) |
| --- | --- | --- |
| [C-]#Cc1csc(Br)n1 | C | 365.0 |

C#Cc1csc(C#C)n1:

| ion formed | atom | deprotonation enthalpy (kcal/mol) |
| --- | --- | --- |
| [C-]#Cc1nc(C#C)cs1 | C | 359.3 |
| [C-]#Cc1csc(C#C)n1 | C | 366.6 |

C#Cc1csc(C#N)n1:

| ion formed | atom | deprotonation enthalpy (kcal/mol) |
| --- | --- | --- |
| [C-]#Cc1csc(C#N)n1 | C | 359.8 |

C#Cc1csc(C=O)n1:

| ion formed | atom | deprotonation enthalpy (kcal/mol) |
| --- | --- | --- |
| [C-]#Cc1csc(C=O)n1 | C | 362.7 |